Isomers (calculated, isolated molecules, 298.15 K, ±0.01 eV)

C7H12N2O4:

isomer,enthalpy above the lowest of these (eV)
NC[C@@]1(C=O)NCOC[C@H]1C(=O)O,0.000
NC[C@@]1(C=O)NCOC[C@@H]1C(=O)O,0.040

C8H14O4S:

isomer,enthalpy above the lowest of these (eV)
COC(=O)S[C@@]1(O)CCC[C@H]1OC,0.000
COC(=O)S[C@@]1(O)CCC[C@@H]1OC,0.057

C6H7F3:

isomer,enthalpy above the lowest of these (eV)
FC(F)(F)[C@@H]1C=CCC1,0.000
C=C/C(C)=C/C(F)(F)F,0.632
C=CC/C=C/C(F)(F)F,0.843
CC#CCCC(F)(F)F,1.060
FC(F)(F)/C=C/C1CC1,1.094
C#CC[C@@H](C)C(F)(F)F,1.171
C#CCCCC(F)(F)F,1.199
C#C[C@@H](C)CC(F)(F)F,1.245
FC/C=C/C=C/C(F)F,1.266
C=C(/C=C/C(F)F)CF,1.283
CC#C[C@@H](F)CC(F)F,1.709
CC#CC[C@@H](F)C(F)F,1.726